Bond lengths and angles of CC(C)(C)N(N)[C@@H]1CCC[C@H](OCS(N)(=O)=O)[C@@](NN)(C(=O)O)C1, calculated (gas phase, atoms numbered as in the SMILES, hydrogens last)

| bond | length (Å) |
| --- | --- |
| C1-C2 | 1.528 |
| C2-C3 | 1.527 |
| C2-C4 | 1.532 |
| C2-N5 | 1.483 |
| N5-N6 | 1.422 |
| N5-C7 | 1.468 |
| C7-C8 | 1.538 |
| C8-C9 | 1.526 |
| C9-C10 | 1.529 |
| C10-C11 | 1.525 |
| C11-O12 | 1.438 |
| O12-C13 | 1.394 |
| C13-S14 | 1.780 |
| S14-N15 | 1.642 |
| S14=O16 | 1.425 |
| S14=O17 | 1.427 |
| C11-C18 | 1.539 |
| C18-N19 | 1.471 |
| N19-N20 | 1.432 |
| C18-C21 | 1.541 |
| C21=O22 | 1.202 |
| C21-O23 | 1.336 |
| C18-C24 | 1.534 |
| C24-C7 | 1.540 |
| C1-H25 | 1.086 |
| C1-H26 | 1.090 |
| C1-H27 | 1.090 |
| C3-H28 | 1.090 |
| C3-H29 | 1.090 |
| C3-H30 | 1.090 |
| C4-H31 | 1.090 |
| C4-H32 | 1.090 |
| C4-H33 | 1.090 |
| N6-H34 | 1.015 |
| N6-H35 | 1.011 |
| C7-H36 | 1.089 |
| C8-H37 | 1.090 |
| C8-H38 | 1.094 |
| C9-H39 | 1.095 |
| C9-H40 | 1.091 |
| C10-H41 | 1.093 |
| C10-H42 | 1.090 |
| C11-H43 | 1.093 |
| C13-H44 | 1.094 |
| C13-H45 | 1.092 |
| N15-H46 | 1.010 |
| N15-H47 | 1.009 |
| N19-H48 | 1.016 |
| N20-H49 | 1.010 |
| N20-H50 | 1.015 |
| O23-H51 | 0.974 |
| C24-H52 | 1.090 |
| C24-H53 | 1.091 |

| angle | value (degrees) |
| --- | --- |
| C1-C2-C3 | 108.0 |
| C1-C2-C4 | 108.9 |
| C1-C2-N5 | 106.7 |
| C3-C2-C4 | 109.6 |
| C3-C2-N5 | 109.2 |
| C4-C2-N5 | 114.3 |
| C2-N5-N6 | 110.9 |
| C2-N5-C7 | 118.7 |
| N6-N5-C7 | 113.3 |
| N5-C7-C8 | 115.7 |
| N5-C7-C24 | 108.3 |
| C8-C7-C24 | 109.9 |
| C7-C8-C9 | 113.7 |
| C8-C9-C10 | 115.6 |